**Calculated conformers of COC(=O)[C@H]1C[C@H](OC)[C@](C#N)(N(C)C)[C@@H]1S(C)(=O)=O (gas phase, atoms numbered as in the SMILES, hydrogens last, machine-learned potential, ±0.1 kcal/mol)**

conformer: shape | energy above the lowest (kcal/mol)
- 1: C1-O2-C3-O4 -1°; O2-C3-C5-C6 81°; C6-C7-O8-C9 82°; C7-C10-N13-C14 43°; C10-C16-S17-C18 -48° | 0.00
- 2: C1-O2-C3-O4 2°; O2-C3-C5-C6 -97°; C6-C7-O8-C9 81°; C7-C10-N13-C14 165°; C10-C16-S17-C18 -49° | 0.79
- 3: C1-O2-C3-O4 -4°; O2-C3-C5-C6 -155°; C6-C7-O8-C9 72°; C7-C10-N13-C14 53°; C10-C16-S17-C18 29° | 2.33
- 4: C1-O2-C3-O4 -3°; O2-C3-C5-C6 103°; C6-C7-O8-C9 74°; C7-C10-N13-C14 80°; C10-C16-S17-C18 49° | 2.74